**Geometry (calculated, isolated molecules, Å, at the energy minimum)**

24
C8H12O4
H -0.8151 -2.3949 -0.7454
C -1.3660 0.1651 -1.4946
H -3.2037 -0.4384 -0.7283
O 0.7072 -1.2322 1.4761
C 1.3261 -0.4612 0.7836
C 0.0921 -0.0016 -1.7860
H 0.4485 -1.0038 -1.5343
H 2.6135 2.0893 0.5127
H 0.1135 2.7205 2.1884
O 2.5722 -0.7049 0.3612
C -2.1760 -0.7276 -0.9176
O 0.8743 0.9831 -1.1047
C 1.1258 2.8170 1.8196
H 2.8248 -1.5640 0.7239
H -1.2288 -1.8142 1.3644
H 0.2989 0.1701 -2.8403
C -1.8258 -2.1088 -0.4492
C 0.7932 0.8841 0.2996
O -1.9948 -2.2296 0.9526
C 1.6022 1.9966 0.8869
H 1.7358 3.6047 2.2358
H -1.7658 1.1400 -1.7514
H -0.2407 0.9366 0.6476
H -2.5112 -2.8258 -0.9003
SMILES: C=C[C@@H](OC/C=C\CO)C(=O)O

39
C13H20N2O3S
H 1.5575 0.5057 -1.8842
C 5.6562 -0.8852 -1.5672
C -0.6116 1.6035 0.0915
C 1.0390 -2.0764 0.2132
H -0.3697 -0.4620 1.8408
C -3.6864 1.2906 0.6750
N 3.2863 -1.6660 0.0371
C -3.6536 0.6019 2.0329
H -1.3380 -1.6396 -0.8468
H -2.8638 1.0833 -1.2956
H 0.2857 -2.7164 0.6540
O -0.7951 -0.2228 -2.2524
O 4.0144 0.8612 -2.6021
H -1.8159 -1.3633 1.4046
C 0.6753 -1.0203 -0.6281
H -1.7655 1.4051 2.6794
H 0.3810 1.4716 0.5229
C -2.8496 0.5309 -0.3520
H 6.5285 -0.3102 -1.8704
C -0.7658 -0.7064 -0.9196
H -1.7098 -0.0721 -2.4969
H -0.4972 1.9812 -0.9244
H -2.1938 -0.1003 3.4629
H 5.3560 -1.5735 -2.3516
O 4.7610 1.1735 -0.2572
H -1.1217 2.3658 0.6761
C 2.9935 -0.6657 -0.7801
H 5.8287 -1.4002 -0.6282
H -4.2304 1.1724 2.7615
H -4.7117 1.3715 0.3116
S 4.3841 0.3074 -1.3327
C -1.3943 0.2914 0.0902
H -3.3119 2.3114 0.7765
C -2.2175 0.4253 2.5078
H -4.1276 -0.3812 1.9501
H -3.3233 -0.4417 -0.5333
C 1.7132 -0.2960 -1.1784
C -1.3961 -0.3534 1.4845
N 2.2899 -2.4008 0.5286
SMILES: CC1([C@@H](O)c2cnnc(S(C)(=O)=O)c2)CCCCC1

25
C11H10F3N
F -2.3205 4.0157 0.7420
H -1.3090 -1.9414 -0.2248
C -1.6093 1.8287 1.1625
H 0.7637 -1.8922 1.8158
N 0.5675 -1.9249 -3.0218
H 2.7865 -0.7934 -0.7572
C 1.6968 -1.4674 -2.4801
F -1.6689 2.8586 -0.9553
H -2.0876 1.7323 2.1278
C -0.4711 -2.0836 -2.1952
C -0.4286 -1.8008 -0.8373
C -0.5085 1.1534 0.8386
C 1.6721 0.1044 1.6906
H 2.5325 -1.3440 -3.1568
H 2.2007 -0.0227 2.6221
H -0.2946 0.0991 2.7171
F -3.5498 2.4162 -0.0000
C 0.1650 0.2181 1.7462
H -0.0770 1.2897 -0.1460
H -1.3835 -2.4510 -2.6460
C -2.2775 2.7757 0.2301
C 0.8376 -1.0218 1.1772
C 0.7549 -1.3213 -0.2783
H 2.1694 0.7272 0.9610
C 1.8392 -1.1546 -1.1320
SMILES: FC(F)(F)/C=C/[C@@H]1C[C@@H]1c1ccncc1

25
C11H10F3N
H -0.5010 -0.1104 -1.6057
C 0.3115 -1.5549 -0.1603
C 1.5638 0.7209 -0.0437
C 2.0855 1.6641 0.8378
H -2.6015 0.4375 -0.3368
H -0.0265 -2.3115 0.5311
H 1.6820 1.7656 1.8361
C 2.1428 0.6553 -1.3110
F -4.6409 -0.1883 0.6979
C 3.1865 1.5137 -1.6262
N 3.6918 2.4194 -0.7837
F -4.8461 -2.3197 0.4560
H 3.6437 1.4720 -2.6064
F -4.1322 -1.5153 2.3177
C 3.1348 2.4769 0.4273
C -2.0563 -0.4791 -0.1481
C -2.6711 -1.4687 0.4949
C -0.6563 -0.5135 -0.6134
H 1.7973 -0.0516 -2.0533
H -2.1986 -2.4188 0.7005
H 0.1106 -0.0065 1.3910
H 1.0576 -1.8852 -0.8672
C 0.4463 -0.1519 0.3733
C -4.0726 -1.3613 0.9859
H 3.5488 3.2112 1.1064
SMILES: FC(F)(F)/C=C/[C@@H]1C[C@H]1c1ccncc1

25
C11H10F3N
H 0.0195 -0.7356 4.3941
F 1.1612 1.4636 -3.7319
H -0.7607 -3.6063 1.5700
F 2.2181 -0.3536 -4.2052
H 1.5259 0.3139 0.0860
C 1.7974 0.0492 -1.9485
H 2.7592 -0.4246 -1.8281
H -0.4711 1.0958 2.8034
C -0.2703 -0.9638 3.3763
C -0.2175 1.1284 -0.9292
H 0.2162 2.2925 0.9038
C -1.2275 0.7921 0.1613
C 1.3318 0.1843 -3.3615
H -1.1221 2.9935 -0.1149
F 0.1570 -0.4300 -3.5806
C -0.5509 2.1216 0.1620
C -0.9140 -0.2472 1.1787
C 1.0953 0.4731 -0.8959
H -1.2711 -1.9028 -0.1537
C -0.5424 0.0664 2.4811
H -0.6369 1.3240 -1.9037
C -0.7061 -2.5529 1.8123
H -2.2513 0.7759 -0.1884
C -0.9964 -1.5991 0.8475
N -0.3434 -2.2583 3.0653
SMILES: FC(F)(F)/C=C\[C@@H]1C[C@@H]1c1ccncc1

14
C4H6ClNO2
H -1.2324 -0.3968 1.0335
C -0.3113 -1.3125 -0.6604
H -0.7024 -2.2902 -0.4073
C -0.9801 -0.1318 0.0042
O 1.3522 0.1143 0.1572
C 1.1428 -1.1623 -0.2235
H -1.8748 0.2143 -0.5028
C 0.1252 0.9126 0.0293
Cl -0.3618 -1.1651 -2.4410
H -0.0363 1.3985 1.9801
H 0.7116 2.5422 1.0685
H 0.2078 1.4410 -0.9183
N -0.0208 1.8484 1.0756
O 1.9803 -2.0126 -0.1953
SMILES: N[C@@H]1C[C@@H](Cl)C(=O)O1